Geometry (calculated, gas phase, Å, at the energy minimum)

41
C15H22O4
C -2.8921 -2.2435 1.2768
H -3.7032 0.1935 0.5654
H -2.7412 -3.3159 1.1422
C 2.6764 1.3995 0.5725
H 1.0731 4.6880 1.8478
H -2.3258 -1.9281 2.1499
O 1.3366 0.3543 -1.9051
H 0.7093 -1.5253 0.7118
H -0.9181 -2.9000 -0.3706
C 1.5209 3.7709 1.4920
H -3.9523 -2.0699 1.4640
O 0.9355 -1.8287 -1.6820
H -0.6213 0.9083 -2.0400
C 0.0004 0.2929 -1.3977
C 1.9079 -0.8578 -1.5625
C -0.3482 -1.2003 -1.4696
C 1.7305 1.3714 1.5973
O 2.3508 -0.8915 -0.2231
C 3.3080 0.1195 0.0937
H -2.4840 0.6079 -0.6293
C -2.6677 0.0195 0.2702
H -4.3531 -1.8309 -0.9120
H -0.0298 0.6630 -0.3745
H -3.1063 -1.3449 -2.0514
C -2.4492 -1.4736 0.0314
C 1.1517 2.5504 2.0507
C -0.9712 -1.8138 -0.2180
C -3.2953 -1.9350 -1.1546
H 3.9419 0.3158 -0.7752
C 3.0361 2.6217 0.0143
H 2.7439 -1.0550 -2.2333
H 0.4139 2.5169 2.8402
H 3.9304 -0.3114 0.8770
H -3.1076 -2.9844 -1.3886
C 2.4657 3.8049 0.4735
O -0.2292 -1.4601 0.9333
H 1.4284 0.4249 2.0259
H -2.0192 0.3849 1.0650
H 3.7551 2.6481 -0.7944
H -0.9536 -1.4344 -2.3433
H 2.7519 4.7481 0.0300
SMILES: CC(C)(C)[C@H](O)[C@H]1CO[C@@H](OCc2ccccc2)O1